## Enthalpies of isomers (computed, gas phase, 298.15 K)

### C15H21F2N3O2S (±0.014 eV)

isomer: enthalpy above the lowest of these (eV)
O/N=C\c1nsc(C(O)(F)F)c1C[C@H]1CCC[C@H]2CCN[C@H]2C1: 0.125
O/N=C/c1nsc(C(O)(F)F)c1C[C@H]1CCC[C@H]2CCN[C@@H]2C1: 0.054
O/N=C/c1nsc(C(O)(F)F)c1C[C@H]1CCC[C@H]2CCN[C@H]2C1: 0.093
O/N=C/c1nsc(C(O)(F)F)c1C[C@H]1CCC[C@@H]2CCN[C@@H]2C1: 0.000

### C9H19N3 (±0.02 eV)

CN(C)N1CCN(C2CC2)CC1: 2.540
C1CNC[C@H]2CCNCN[C@@H]2C1: 0.771
NCN1CCC[C@H]2CCCN[C@@H]21: 0.000
C[C@]12CN[C@H](CN)[C@H]1CCCN2: 0.099

### C12H12BNO2 (±0.011 eV)

N#Cc1ccc(/C(=C\B(O)O)C2CC2)cc1: 0.000
N#Cc1ccc(/C(=C/B(O)O)C2CC2)cc1: 0.007

### C8H16FN3OSSi (±0.011 eV)

C[Si](C)(CN)N[C@]1(F)C[C@@H](C#N)OCS1: 0.022
C[Si](C)(CN)N[C@]1(F)C[C@H](C#N)OCS1: 0.000